Geometry, computed (isolated molecules, Å, at the energy minimum):

CC(=O)CC[C@H](Br)C#N, C6H8BrNO:

Rotational constants (GHz): 2.105, 0.546, 0.479

17
C6H8BrNO
Br 3.45 -1.38 -0.81
H -2.65 1.04 1.29
O -0.81 -1.46 0.91
N 1.00 0.40 -3.03
H 1.59 -0.38 1.31
H 2.10 0.99 0.33
C 1.60 -0.77 -0.77
C -1.10 -0.31 0.69
H -3.19 -0.63 0.94
H -0.27 1.27 -0.49
C -0.03 0.74 0.44
H -2.76 0.49 -0.37
C -2.52 0.17 0.64
H -0.11 1.48 1.23
C 1.39 0.18 0.40
H 1.00 -1.67 -0.66
C 1.29 -0.14 -2.05

CC(=O)CC[C@H](C)Br, C6H11BrO:

Rotational constants (GHz): 2.149, 0.753, 0.632

19
C6H11BrO
H -0.00 0.23 3.18
H -0.56 2.23 -3.00
H 0.21 -1.05 -1.37
C -0.57 -0.57 1.28
O -0.21 1.94 -0.52
H 0.72 1.04 -3.37
H 0.16 -1.53 3.06
C 0.78 -0.41 0.61
H -1.44 -0.80 3.24
Br -1.47 -2.18 0.59
H 1.40 -1.28 0.86
C -0.19 1.23 -2.79
C -0.46 -0.68 2.79
H -1.24 0.24 1.00
C 0.73 -0.22 -0.89
H 1.74 -0.22 -1.31
C 0.08 1.08 -1.32
H -0.93 0.49 -3.10
H 1.25 0.47 1.07

CC(=O)CCC[C@H](Br)C(F)(F)F, C7H10BrF3O:

Rotational constants (GHz): 0.994, 0.340, 0.275

22
C7H10BrF3O
H 1.62 0.26 0.05
H 0.53 -1.52 -2.17
H -0.85 -1.53 -0.07
H -3.16 2.24 1.70
C -0.66 -0.18 1.59
C 2.03 -0.12 -2.66
F 2.49 -0.82 -3.70
F 1.16 0.78 -3.14
C -1.78 0.72 1.12
F 3.05 0.55 -2.13
C 0.79 -0.20 -0.47
H 0.57 -1.81 0.93
H -2.69 1.13 3.01
H -1.56 2.36 2.47
H 0.10 0.43 2.08
Br 2.56 -2.38 -1.06
H 0.17 0.60 -0.89
C -0.05 -1.03 0.49
H -1.07 -0.82 2.38
C -2.34 1.68 2.14
O -2.21 0.66 -0.01
C 1.32 -1.00 -1.64

CC(=O)CCC[C@H](Br)C1CC1, C9H15BrO:

Rotational constants (GHz): 0.950, 0.505, 0.397

26
C9H15BrO
C -2.07 1.90 1.72
H -1.67 -0.16 -1.91
C 3.19 -0.85 0.63
C -0.01 -1.46 -1.55
H -1.57 3.44 0.19
H -2.89 1.37 -0.26
C -2.02 1.27 0.37
H -1.56 1.39 2.52
H 0.41 -1.38 -2.55
H 2.69 -0.70 1.58
C 2.19 -0.70 -0.49
H -0.16 2.43 0.72
H -2.98 2.40 2.01
H 0.73 -1.93 0.44
H -0.18 0.68 -1.51
H 3.99 -0.11 0.52
C -0.79 -0.19 -1.26
H 1.62 -2.69 -0.84
C -1.23 2.53 0.64
H -0.39 -0.01 0.86
H 3.61 -1.85 0.63
C 1.12 -1.76 -0.57
C -1.24 0.01 0.17
H -0.69 -2.32 -1.55
O 2.26 0.21 -1.29
Br -2.34 -1.52 0.77

CC(=O)CCC[C@H](Br)CC#N, C8H12BrNO:

Rotational constants (GHz): 1.202, 0.361, 0.310

23
C8H12BrNO
H -1.20 0.93 -1.13
N -0.18 -3.37 2.63
H 3.39 2.18 -1.64
H 2.45 3.48 -0.86
C 0.35 1.83 0.04
H -0.19 -0.58 1.33
H 3.15 2.21 0.12
H 0.33 -0.87 -0.34
C -0.84 0.91 -0.10
C -0.66 -3.19 1.59
H -2.05 -1.39 -0.94
Br -3.16 -1.08 1.24
H -2.11 -3.61 0.15
H -1.65 1.27 0.54
H 0.81 1.75 1.03
C 1.43 1.60 -1.00
C 2.69 2.42 -0.84
H 0.05 2.88 -0.05
C -1.65 -1.50 0.07
C -0.51 -0.53 0.28
H -0.51 -3.22 -0.48
C -1.25 -2.95 0.27
O 1.29 0.82 -1.91

CC(=O)N[C@H](Br)CCC(F)F, C6H10BrF2NO:

Rotational constants (GHz): 0.952, 0.453, 0.346

21
C6H10BrF2NO
H 1.38 0.63 -1.67
H -0.43 -1.87 3.32
C -0.38 -1.57 1.22
C -0.49 1.67 -1.37
H 0.97 -2.57 2.51
F -0.78 3.37 0.21
N 0.31 -0.83 0.28
C -0.07 -0.83 -1.08
C 0.31 0.44 -1.81
H -0.22 2.51 -2.01
O -1.45 -2.07 0.97
H 1.26 -0.56 0.49
C 0.31 -1.71 2.55
H -1.13 -1.05 -1.13
H -0.69 1.48 0.81
H 0.15 0.29 -2.87
C -0.26 2.13 0.05
H 0.91 -0.83 2.79
H -1.56 1.50 -1.50
F 1.08 2.22 0.30
Br 0.77 -2.36 -2.04